Computed deprotonation enthalpies (isolated molecules, 298.15 K, ±0.5 kcal/mol):

C=Cc1nccc(N)n1:

ion formed: atom, deprotonation enthalpy (kcal/mol)
C=Cc1nccc([NH-])n1: N, 351.8

C=Cc1nccc(NC(C)=O)n1:

C=Cc1nccc([N-]C(C)=O)n1: N, 343.0
C=Cc1nccc(NC([CH2-])=O)n1: C, 357.6

CC(=O)Cc1ccnc(C2CC2)n1:

CC(=O)[CH-]c1ccnc(C2CC2)n1: C, 338.3
[CH2-]C(=O)Cc1ccnc(C2CC2)n1: C, 357.9